Relaxed molecules, calculated positions (Å). Atoms in no particular order

atom,x (Å),y (Å),z (Å)
H1,-1.30,1.26,-0.25
C2,0.78,-0.42,-1.30
C3,-0.57,-0.85,2.05
C4,-0.28,-0.23,0.90
H5,2.06,0.61,-2.62
H6,-1.10,-0.35,2.85
H7,-1.20,1.62,1.48
H8,-0.28,-1.88,2.22
H9,0.69,-1.99,0.04
Cl10,0.08,0.07,-3.84
C11,1.12,0.11,-2.44
C12,0.44,-0.95,-0.15
H13,0.22,1.80,0.43
C14,-0.67,1.19,0.63

Bonds of each atom but hydrogen, with their lengths:
C2: C11 1.30, C12 1.31
C3: C4 1.34, H6 1.08, H8 1.08
C4: C3 1.34, C12 1.46, C14 1.50
Cl10: C11 1.74
C11: C2 1.30, H5 1.08, Cl10 1.74
C12: C2 1.31, C4 1.46, H9 1.09
C14: H1 1.08, C4 1.50, H7 1.09, H13 1.10

Double bonds: C2=C11, C2=C12, C3=C4

SMILES: C=C(C)C=C=CCl

Atoms in the order of the SMILES: C3, C4, C14, C12, C2, C11, Cl10


atom,x (Å),y (Å),z (Å)
H1,2.16,-0.35,-1.53
H2,1.80,1.34,3.10
H3,-4.94,-1.02,-1.43
S4,-2.84,0.03,-1.65
H5,-3.63,-2.19,-1.20
C6,2.08,0.03,-0.52
Br7,-0.67,-2.14,-1.07
H8,0.01,0.60,-2.06
Cl9,4.39,0.25,2.73
C10,0.89,0.61,-0.10
H11,-0.12,1.54,1.55
H12,-1.61,-0.36,0.35
C13,3.16,-0.08,0.34
C14,1.87,0.98,2.09
C15,-3.97,-1.19,-0.97
C16,0.80,1.08,1.21
C17,-1.37,-0.33,-0.71
C18,3.04,0.39,1.64
H19,-0.77,1.69,-0.91
H20,-4.06,-1.06,0.11
C21,-0.30,0.71,-1.02
H22,4.09,-0.53,0.02

Bonds of each atom but hydrogen, with their lengths:
S4: C15 1.80, C17 1.78
C6: H1 1.08, C10 1.39, C13 1.38
Br7: C17 1.97
Cl9: C18 1.74
C10: C6 1.39, C16 1.39, C21 1.51
C13: C6 1.38, C18 1.39, H22 1.08
C14: H2 1.07, C16 1.39, C18 1.39
C15: H3 1.09, S4 1.80, H5 1.08, H20 1.09
C16: C10 1.39, H11 1.08, C14 1.39
C17: S4 1.78, Br7 1.97, H12 1.09, C21 1.52
C18: Cl9 1.74, C13 1.39, C14 1.39
C21: H8 1.09, C10 1.51, C17 1.52, H19 1.09

Aromatic bonds: C6:C10, C6:C13, C10:C16, C13:C18, C14:C16, C14:C18

C17 [C@@H]: H12, Br7, C21 clockwise seen from S4

SMILES: CS[C@@H](Br)Cc1ccc(Cl)cc1

Atoms in the order of the SMILES: C15, S4, C17, Br7, C21, C10, C16, C14, C18, Cl9, C13, C6


atom,x (Å),y (Å),z (Å)
H1,-0.27,3.08,-1.54
H2,0.98,2.01,0.51
C3,-0.92,1.44,-0.36
C4,0.45,-2.59,0.41
H5,-1.00,-1.13,0.98
H6,1.52,-2.75,0.32
O7,-2.05,1.06,-0.10
H8,-1.36,1.96,-2.38
F9,-0.10,-2.66,-0.83
H10,0.34,-1.30,2.11
F11,-0.08,-3.61,1.14
H12,0.35,1.53,-2.07
O13,1.79,-0.26,-0.28
C14,0.08,-1.27,1.04
C15,0.81,-0.11,0.41
H16,-0.23,1.31,1.65
C17,-0.54,2.03,-1.68
C18,0.20,1.26,0.65

Bonds of each atom but hydrogen, with their lengths:
C3: O7 1.22, C17 1.49, C18 1.52
C4: H6 1.09, F9 1.36, F11 1.36, C14 1.51
O7: C3 1.22
F9: C4 1.36
F11: C4 1.36
O13: C15 1.21
C14: C4 1.51, H5 1.09, H10 1.10, C15 1.51
C15: O13 1.21, C14 1.51, C18 1.52
C17: H1 1.09, C3 1.49, H8 1.08, H12 1.09
C18: H2 1.09, C3 1.52, C15 1.52, H16 1.09

Double bonds: C3=O7, O13=C15

SMILES: CC(=O)CC(=O)CC(F)F

Atoms in the order of the SMILES: C17, C3, O7, C18, C15, O13, C14, C4, F9, F11